Computed enthalpies of isomers (isolated molecules, 298.15 K):

C15H10FNOS2 (±1.3 kJ/mol):

isomer	relative enthalpy (kJ/mol)
C#Cc1nc2c(s1)C[C@@H](/C=C(\F)c1ccsc1C=O)C2	0
C#Cc1nc2c(s1)C[C@@H](/C=C(/F)c1ccsc1C=O)C2	5

C4H7BrN2O (±1.5 kJ/mol):

isomer	relative enthalpy (kJ/mol)
C/N=C(\CBr)C(N)=O	0
NN1C[C@@H](Br)CC1=O	44
N[C@@H]1CC(=O)N(Br)C1	63
C=CCNC(=O)NBr	95
O=C(NBr)NC1CC1	121

C7H12O3 (±0.8 kJ/mol):

isomer	relative enthalpy (kJ/mol)
COC/C=C/C(=O)CCO	0
COC/C=C\C(=O)CCO	4

C13H20BN5O4S (±4 kJ/mol):

isomer	relative enthalpy (kJ/mol)
CNc1csnc1Cc1nnnc(B(O)O)c1[C@@H](COC)[C@H](C)O	0
C[C@@]1(B(O)O)CCS[C@@H]1C(=O)Cn1nnnc1CN[C@H]1C[C@@H]1C=O	15

C7H10O2S (±0.8 kJ/mol):

isomer	relative enthalpy (kJ/mol)
CC(=O)CC1=C[C@@H]1[S@@](C)=O	0
CC(=O)CC1=C[C@@H]1[S@](C)=O	0

C12H18N2 (±3 kJ/mol):

isomer	relative enthalpy (kJ/mol)
c1nc2c([nH]1)C[C@@H]1CCCCC[C@H]1C2	0
C[C@@H](c1ccncn1)C1CCCCC1	9
CC(C)(C)[C@@H]1CNc2cccnc2C1	12
c1cc(NCC2CCCCC2)ccn1	22
c1cc2c([nH]1)C[C@@H]1CCCCN[C@H]1C2	48
c1ccc(CN[C@@H]2CCCCN2)cc1	57
CN(c1cccnc1)C1CCCCC1	69
Cc1c[nH]cc1/N=C/C1CCCCC1	76
CC(C)(C)[C@@H]1CCc2nnccc2C1	88
C=Cc1cc(N(C)C)ncc1C(C)C	107
c1cnnc(CCC2CCCCC2)c1	108
c1cc(N[C@@H]2CCC[C@H]3CC[C@H]32)c[nH]1	139